Calculated tautomeric equilibria (gas phase, 298.15 K, ±0.3 to 0.6 kcal/mol)

tautomer A	tautomer B	ΔH (A to B) (kcal/mol)	ΔG (A to B) (kcal/mol)	B at equilibrium (%)
CCCNCC=O	CCCNC=CO	5.9	5.4	<1
O=C(B(O)O)C1CC1	OB(O)C(O)=C1CC1	16.9	16.6	<1
CCC1CC(C=O)CO1	CCC1CC(=CO)CO1	8.0	8.0	<1
N#CCC(=O)OCCO	N#CC=C(O)OCCO	17.2	17.5	<1
N#Cc1cccc2cc(N)[nH]c12	N#Cc1cccc2c1N=C(N)C2	1.1	1.2	11
N#Cc1cccc2cc(N)[nH]c12	N#Cc1cccc2c1NC(=N)C2	2.9	2.9	<1
CSCOC(=O)CC(=O)O	CSCOC(=O)C=C(O)O	8.3	9.0	<1
CSCOC(=O)CC(=O)O	CSCOC(O)=CC(=O)O	9.0	10.1	<1
CC(=O)NC1CCC(C(C)(C)C)C1	CC(O)=NC1CCC(C(C)(C)C)C1	12.7	12.9	<1
CC(=O)NC1CCC(C(C)(C)C)C1	C=C(O)NC1CCC(C(C)(C)C)C1	24.8	25.3	<1
CC(=O)NCN(C)C(=O)CS(C)(=O)=O	C=C(O)NCN(C)C(O)=CS(C)(=O)=O	38.9	39.7	<1
CC(=O)NCN(C)C(=O)CS(C)(=O)=O	CC(=O)NCN(C)C(O)=CS(C)(=O)=O	12.5	12.3	<1
CC(=O)NCN(C)C(=O)CS(C)(=O)=O	C=C(O)NCN(C)C(=O)CS(C)(=O)=O	24.8	25.8	<1
CC(=O)NCN(C)C(=O)CS(C)(=O)=O	CC(O)=NCN(C)C(O)=CS(C)(=O)=O	26.5	27.3	<1
CSC(O)C(=O)OCN	CSC(O)=C(O)OCN	25.0	24.7	<1
CSC(O)C(=O)OCN	CSC(=O)C(O)OCN	8.0	8.0	<1
CC(=O)CC1COC(=O)C1C(N)=O	CC(O)=CC1COC(=O)C1=C(N)O	19.7	20.5	<1
CC(=O)CC1COC(=O)C1C(N)=O	CC(=O)CC1COC(=O)C1=C(N)O	7.6	8.7	<1
CC(=O)CC1COC(=O)C1C(N)=O	CC(=O)CC1COC(O)=C1C(=N)O	23.2	24.3	<1
CC(=O)CC1COC(=O)C1C(N)=O	C=C(O)CC1COC(=O)C1C(N)=O	12.2	13.0	<1
NC=CC1CC1	N=CCC1CC1	-0.6	-0.5	70
c1ncc2[nH]nnc2n1	c1ncc2nn[nH]c2n1	-3.9	-3.9	>99
c1ncc2[nH]nnc2n1	c1ncc2n[nH]nc2n1	-0.9	-0.7	78
c1ncc2[nH]nnc2n1	c1nc2nnnc-2c[nH]1	13.4	13.4	<1
c1ncc2[nH]nnc2n1	c1ncc2nnnc-2[nH]1	10.3	10.3	<1